## Electron affinities of radicals (calculated, gas phase, 298.15 K, ±2 kJ/mol)

radical	anion	electron affinity (kJ/mol)
C#CCCC(=O)C[C](O)C#N	C#CCCC(=O)C[C-](O)C#N	124.2
C#CCC(O)CC(=O)[CH]c1cccs1	C#CCC(O)CC(=O)[CH-]c1cccs1	217.9
C#CCC(O)[CH]C(C)=O	C#CCC(O)[CH-]C(C)=O	225.5
C#CCC(O)CC(=O)COC([CH2])=O	C#CCC(O)CC(=O)COC([CH2-])=O	235.0
C#CCC(O)CC([CH2])=O	C#CCC(O)CC([CH2-])=O	239.7
C#CCC(O)CC(=O)[CH]OC(C)=O	C#CCC(O)CC(=O)[CH-]OC(C)=O	244.7
C#CCC(O)[CH]C(=O)Cc1cccs1	C#CCC(O)[CH-]C(=O)Cc1cccs1	248.8
C#CCC(O)[CH]C(=O)COC(C)=O	C#CCC(O)[CH-]C(=O)COC(C)=O	251.9
C#CCC([O])CC(C)=O	C#CCC([O-])CC(C)=O	256.2
C#CCC([O])CC(=O)COC(C)=O	C#CCC([O-])CC(=O)COC(C)=O	263.7
C#CC[CH]C(=O)CC(O)C#N	C#CC[CH-]C(=O)CC(O)C#N	276.0
C#CCC([O])CC(=O)Cc1cccs1	C#CCC([O-])CC(=O)Cc1cccs1	282.2
C#CCCC(=O)[CH]C(O)C#N	C#CCCC(=O)[CH-]C(O)C#N	295.5
C#CCCC(=O)CC([O])C#N	C#CCCC(=O)CC([O-])C#N	327.8
[C]#CCC(O)CC(C)=O	[C-]#CCC(O)CC(C)=O	329.3
[C]#CCCC(=O)CC(O)C#N	[C-]#CCCC(=O)CC(O)C#N	341.0
[C]#CCC(O)CC(=O)COC(C)=O	[C-]#CCC(O)CC(=O)COC(C)=O	345.3
[C]#CCC(O)CC(=O)Cc1cccs1	[C-]#CCC(O)CC(=O)Cc1cccs1	349.7